Conformers of C1C[C@H]2Cc3nnsc3C[C@H]2CCO1, computed (isolated molecules, atoms numbered as in the SMILES, hydrogens last, machine-learned potential, ±0.4 kJ/mol):

conformer: shape, ΔE (kJ/mol)
1: differs in other angles, 0.00
2: differs in other angles, 2.46
3: differs in other angles, 16.11